Distorted molecules, calculated positions (Å) and forces (eV/Å, ±0.009). Atoms in the order of the SMILES, hydrogens last

# CS(=O)(=O)/C=C\C(=O)CBr

Energy above the relaxed shape: 5.153 eV

{"atoms": ["C", "S", "O", "O", "C", "C", "C", "O", "C", "Br", "H", "H", "H", "H", "H", "H", "H"],
 "positions": [[1.175, -1.694, 1.546], [1.441, -0.246, 0.353], [2.842, -0.471, -0.131], [1.089, 0.787, 1.057], [0.551, -0.619, -1.15], [-0.578, -0.428, -1.054], [-1.437, 0.582, -0.11], [-1.89, -0.011, 0.737], [-1.447, 2.008, -0.246], [-2.38, 2.459, -1.701], [0.008, -1.538, 1.739], [1.398, -2.661, 1.245], [1.689, -1.452, 2.427], [1.083, -1.359, -1.865], [-1.106, -0.514, -2.056], [-2.1, 2.317, 0.609], [-0.556, 2.43, -0.395]],
 "forces": [[-4.428, 3.038, -1.085], [9.534, -14.549, -6.764], [-2.37, 1.269, 1.095], [-4.238, 11.337, 6.298], [16.961, -4.908, 0.501], [-18.772, 6.719, -3.296], [5.867, -1.618, -5.226], [-4.583, -3.276, 6.701], [-3.178, -0.286, 3.003], [-2.341, 1.046, -3.767], [2.368, -0.786, -0.122], [0.399, -1.479, -1.094], [0.822, 0.657, 1.038], [-0.644, 1.744, 1.291], [-0.282, -0.668, 1.34], [1.349, 0.287, -0.34], [3.538, 1.474, 0.428]]}

# CC(=O)OCCCC=O

Energy above the relaxed shape: 0.458 eV

{"atoms": ["C", "C", "O", "O", "C", "C", "C", "C", "O", "H", "H", "H", "H", "H", "H", "H", "H", "H", "H"],
 "positions": [[-1.956, 0.223, 2.238], [-0.673, 0.195, 1.462], [0.088, 1.122, 1.345], [-0.486, -1.01, 0.897], [0.748, -1.209, 0.176], [0.557, -0.986, -1.309], [0.258, 0.46, -1.674], [1.405, 1.392, -1.388], [2.447, 1.051, -1.205], [-1.955, -0.572, 2.98], [-2.067, 1.188, 2.718], [-2.792, 0.042, 1.564], [1.016, -2.244, 0.373], [1.509, -0.549, 0.584], [-0.247, -1.631, -1.664], [1.476, -1.298, -1.807], [0.046, 0.548, -2.745], [-0.627, 0.838, -1.163], [1.162, 2.469, -1.396]],
 "forces": [[-0.019, 0.022, 0.011], [-0.009, -0.024, -0.023], [0.021, 0.011, 0.011], [0.008, 0.004, 0.016], [-0.001, -0.028, 0.004], [-0.013, 0.053, -0.01], [-0.484, -0.064, -0.105], [-9.105, 3.043, -1.592], [9.991, -3.265, 1.766], [0.0, 0.003, -0.001], [0.003, -0.016, -0.009], [0.011, -0.001, 0.004], [-0.001, 0.013, 0.002], [-0.003, -0.001, 0.01], [0.014, -0.003, -0.005], [0.011, -0.021, 0.0], [-0.018, -0.006, 0.004], [-0.03, -0.026, -0.015], [-0.376, 0.308, -0.067]]}

# C#CC[C@@H]1[C@H]2[C@H](c3ccccc3)[C@@H]12

Energy above the relaxed shape: 0.509 eV

{"atoms": ["C", "C", "C", "C", "C", "C", "C", "C", "C", "C", "C", "C", "C", "H", "H", "H", "H", "H", "H", "H", "H", "H", "H", "H", "H"],
 "positions": [[2.191, -3.327, 0.861], [1.046, -3.45, 0.771], [-0.425, -3.52, 0.641], [-1.11, -2.21, 0.295], [-0.42, -1.242, -0.597], [-1.168, -0.023, -0.112], [-0.486, 1.32, -0.282], [-0.297, 2.2, 0.808], [0.293, 3.402, 0.644], [0.692, 3.819, -0.62], [0.528, 2.962, -1.741], [-0.051, 1.734, -1.572], [-0.61, -0.985, 0.91], [3.287, -3.286, 0.999], [-0.671, -4.243, -0.167], [-0.837, -3.942, 1.575], [-2.167, -2.316, 0.233], [0.487, -1.285, -1.152], [-2.226, 0.034, -0.235], [-0.638, 1.88, 1.749], [0.414, 4.111, 1.458], [1.142, 4.796, -0.822], [0.902, 3.271, -2.759], [-0.182, 1.082, -2.432], [0.223, -0.807, 1.611]],
 "forces": [[7.491, 0.478, 0.788], [-6.479, -0.316, -0.595], [0.107, -0.884, -0.34], [1.043, -1.224, 0.369], [-1.222, 0.72, 0.951], [1.726, 0.635, 0.142], [0.171, 0.256, -0.513], [-0.647, -2.119, -1.225], [0.741, 2.278, -0.51], [0.305, -0.177, -1.514], [0.907, 1.517, -0.234], [-0.645, -1.061, 0.836], [0.998, 1.318, -0.298], [-1.574, 0.011, -0.262], [0.185, 0.293, 0.523], [0.085, 0.256, -0.373], [-0.884, -0.108, -0.259], [0.358, -0.145, -0.023], [-0.816, -0.227, -0.098], [-0.329, -0.301, 1.121], [-0.028, -0.307, 0.066], [-0.176, -0.355, 0.446], [-0.535, -0.259, 1.303], [-0.032, -0.022, 0.238], [-0.75, -0.257, -0.539]]}

# C=C[C@H](COC)S/C=C\C(F)(F)F

Energy above the relaxed shape: 0.250 eV

{"atoms": ["C", "C", "C", "C", "O", "C", "S", "C", "C", "C", "F", "F", "F", "H", "H", "H", "H", "H", "H", "H", "H", "H", "H", "H"],
 "positions": [[2.223, -1.537, 1.136], [1.657, -0.835, 0.155], [0.204, -0.922, -0.177], [-0.05, -1.299, -1.626], [0.504, -0.308, -2.455], [0.26, -0.577, -3.818], [-0.638, 0.678, 0.112], [-0.49, 0.638, 1.881], [-1.072, 1.577, 2.707], [-1.909, 2.756, 2.361], [-2.063, 2.924, 1.046], [-3.137, 2.657, 2.894], [-1.376, 3.887, 2.848], [1.646, -2.227, 1.738], [3.277, -1.447, 1.355], [2.238, -0.146, -0.445], [-0.283, -1.668, 0.452], [-1.128, -1.388, -1.804], [0.416, -2.273, -1.826], [-0.813, -0.627, -4.022], [0.697, 0.237, -4.389], [0.722, -1.521, -4.122], [0.065, -0.096, 2.266], [-0.9, 1.455, 3.766]],
 "forces": [[-0.014, 0.015, -0.038], [-0.004, -0.015, 0.017], [-0.023, 0.013, -0.202], [0.057, -0.056, -0.011], [-0.017, -0.018, 0.004], [0.015, 0.021, 0.009], [0.309, -0.364, 0.845], [-3.53, 4.893, -1.429], [1.133, -1.703, -0.581], [0.059, -0.098, -0.196], [-0.007, 0.018, 0.005], [0.045, -0.019, 0.006], [-0.005, -0.06, 0.002], [-0.001, -0.006, 0.01], [0.016, -0.005, 0.006], [0.005, 0.006, -0.007], [-0.008, -0.012, 0.0], [-0.003, -0.002, 0.005], [-0.007, 0.008, -0.015], [-0.003, 0.0, -0.004], [-0.004, -0.012, 0.001], [-0.002, 0.0, 0.003], [2.058, -2.713, 1.482], [-0.068, 0.108, 0.087]]}